Enthalpies of homolysis, computed (gas phase, 298.15 K, ±2 kJ/mol):

**CC(=O)Nc1cc(CO)ccc1F**

bond: radicals formed | enthalpy of homolysis (kJ/mol)
C-C: [CH3] (methyl radical) + O=[C]Nc1cc(CO)ccc1F | 370.7
C-N: C[C]=O (acetyl radical) + [NH]c1cc(CO)ccc1F | 346.9
C-N: CC([NH])=O + OCc1c[c]c(F)cc1 | 469.6
C-C: CC(=O)Nc1c[c]ccc1F + [CH2]O | 417.3
C-O: [CH2]c1ccc(F)c(NC(C)=O)c1 + [OH] (hydroxyl radical) | 341.7
C-F: CC(=O)Nc1[c]ccc(CO)c1 + [F] (fluorine atom) | 530.5
C-H: [CH2]C(=O)Nc1cc(CO)ccc1F + [H] (hydrogen atom) | 409.8
N-H: CC(=O)[N]c1cc(CO)ccc1F + [H] (hydrogen atom) | 411.7
C-H: CC(=O)Nc1[c]c(CO)ccc1F + [H] (hydrogen atom) | 474.8
C-H: CC(=O)Nc1cc([CH]O)ccc1F + [H] (hydrogen atom) | 349.1
O-H: CC(=O)Nc1cc(C[O])ccc1F + [H] (hydrogen atom) | 437.8
C-H: CC(=O)Nc1cc(CO)[c]cc1F + [H] (hydrogen atom) | 477.9
C-H: CC(=O)Nc1cc(CO)c[c]c1F + [H] (hydrogen atom) | 480.8

**CCNC(=O)c1cccc(C(=O)O)c1**

C-C: [CH3] (methyl radical) + [CH2]NC(=O)c1cccc(C(=O)O)c1 | 348.5
C-N: [CH2]C (ethyl radical) + [NH]C(=O)c1cccc(C(=O)O)c1 | 397.7
C-N: CC[NH] + O=[C]c1cccc(C(=O)O)c1 | 406.6
C-C: CCN[C]=O + O=C(O)c1c[c]ccc1 | 424.9
C-C: CCNC(=O)c1c[c]ccc1 + O=[C]O | 448.3
C-O: CCNC(=O)c1cccc([C]=O)c1 + [OH] (hydroxyl radical) | 459.7
C-H: [CH2]CNC(=O)c1cccc(C(=O)O)c1 + [H] (hydrogen atom) | 428.3
C-H: C[CH]NC(=O)c1cccc(C(=O)O)c1 + [H] (hydrogen atom) | 386.4
N-H: CC[N]C(=O)c1cccc(C(=O)O)c1 + [H] (hydrogen atom) | 447.1
C-H: CCNC(=O)c1[c]ccc(C(=O)O)c1 + [H] (hydrogen atom) | 466.9
C-H: CCNC(=O)c1c[c]cc(C(=O)O)c1 + [H] (hydrogen atom) | 473.4
C-H: CCNC(=O)c1cc[c]c(C(=O)O)c1 + [H] (hydrogen atom) | 477.2
O-H: CCNC(=O)c1cccc(C([O])=O)c1 + [H] (hydrogen atom) | 459.9
C-H: CCNC(=O)c1[c]c(C(=O)O)ccc1 + [H] (hydrogen atom) | 468.2

**Clc1csc(Cc2ccccc2)n1**

C-Cl: [Cl] (chlorine atom) + [c]1csc(Cc2ccccc2)n1 | 404.7
C-C: Clc1cs[c]n1 + [CH2]c1ccccc1 (benzyl radical) | 389.2
C-C: [CH2]c1nc(Cl)cs1 + [c]1ccccc1 (phenyl radical) | 374.3
C-H: Clc1[c]sc(Cc2ccccc2)n1 + [H] (hydrogen atom) | 501.5
C-H: Clc1csc([CH]c2ccccc2)n1 + [H] (hydrogen atom) | 331.7
C-H: Clc1csc(Cc2[c]cccc2)n1 + [H] (hydrogen atom) | 471.5
C-H: Clc1csc(Cc2c[c]ccc2)n1 + [H] (hydrogen atom) | 471.5
C-H: Clc1csc(Cc2cc[c]cc2)n1 + [H] (hydrogen atom) | 472.8

**CCc1cccc(C(=O)NCCl)c1**

C-C: [CH3] (methyl radical) + [CH2]c1cccc(C(=O)NCCl)c1 | 326.2
C-C: [CH2]C (ethyl radical) + O=C(NCCl)c1c[c]ccc1 | 430.3
C-C: CCc1c[c]ccc1 + O=[C]NCCl | 428.3
C-N: CCc1cccc([C]=O)c1 + [NH]CCl | 399.1
C-N: CCc1cccc(C([NH])=O)c1 + [CH2]Cl | 389.3
C-Cl: [CH2]NC(=O)c1cccc(CC)c1 + [Cl] (chlorine atom) | 324.8
C-H: [CH2]Cc1cccc(C(=O)NCCl)c1 + [H] (hydrogen atom) | 426.3
C-H: C[CH]c1cccc(C(=O)NCCl)c1 + [H] (hydrogen atom) | 365.9
C-H: CCc1[c]ccc(C(=O)NCCl)c1 + [H] (hydrogen atom) | 472.2
C-H: CCc1c[c]cc(C(=O)NCCl)c1 + [H] (hydrogen atom) | 472.3
C-H: CCc1cc[c]c(C(=O)NCCl)c1 + [H] (hydrogen atom) | 463.8
N-H: CCc1cccc(C(=O)[N]CCl)c1 + [H] (hydrogen atom) | 454.0
C-H: CCc1cccc(C(=O)N[CH]Cl)c1 + [H] (hydrogen atom) | 394.6
C-H: CCc1[c]c(C(=O)NCCl)ccc1 + [H] (hydrogen atom) | 462.3

**CCNS(=O)(=O)COC**

C-C: [CH3] (methyl radical) + [CH2]NS(=O)(=O)COC | 357.9
C-N: [CH2]C (ethyl radical) + COCS([NH])(=O)=O | 377.7
N-S: CC[NH] + COC[S](=O)=O | 308.6
C-S: CCN[S](=O)=O + [CH2]OC | 288.4
C-O: [CH2]S(=O)(=O)NCC + C[O] (methoxy radical) | 360.7
C-O: CCNS(=O)(=O)C[O] + [CH3] (methyl radical) | 359.7
C-H: [CH2]CNS(=O)(=O)COC + [H] (hydrogen atom) | 427.7
C-H: C[CH]NS(=O)(=O)COC + [H] (hydrogen atom) | 394.0
N-H: CC[N]S(=O)(=O)COC + [H] (hydrogen atom) | 424.8
C-H: CCNS(=O)(=O)[CH]OC + [H] (hydrogen atom) | 409.1
C-H: [CH2]OCS(=O)(=O)NCC + [H] (hydrogen atom) | 410.6

**O=C(O)C=Cc1ccc([N+](=O)[O-])cc1**

C-O: O=[C]C=Cc1ccc([N+](=O)[O-])cc1 + [OH] (hydroxyl radical) | 427.2
C-C: O=[C]O + [CH]=Cc1ccc([N+](=O)[O-])cc1 | 438.2
C-C: [CH]=CC(=O)O + O=[N+]([O-])c1cc[c]cc1 | 496.1
O-H: [O]C(=O)C=Cc1ccc([N+](=O)[O-])cc1 + [H] (hydrogen atom) | 461.5
C-H: O=C(O)[C]=Cc1ccc([N+](=O)[O-])cc1 + [H] (hydrogen atom) | 470.8
C-H: O=C(O)C=[C]c1ccc([N+](=O)[O-])cc1 + [H] (hydrogen atom) | 437.2
C-H: O=C(O)C=Cc1[c]cc([N+](=O)[O-])cc1 + [H] (hydrogen atom) | 474.9
C-H: O=C(O)C=Cc1c[c]c([N+](=O)[O-])cc1 + [H] (hydrogen atom) | 484.0
C-N: O=C(O)C=Cc1cc[c]cc1 + O=[N+][O-] | 305.6